Bond lengths and angles (computed, gas phase, atoms numbered as in the SMILES, hydrogens last):

**CNC[C@H]1CN[C@H](C#N)[C@H](NC(C)=O)C1**

bond,length (Å)
C1-N2,1.455
N2-C3,1.454
C3-C4,1.525
C4-C5,1.526
C5-N6,1.461
N6-C7,1.449
C7-C8,1.486
C8#N9,1.157
C7-C10,1.540
C10-N11,1.445
N11-C12,1.363
C12-C13,1.507
C12=O14,1.219
C10-C15,1.522
C15-C4,1.531

angle,value (degrees)
C1-N2-C3,112.1
N2-C3-C4,110.8
C3-C4-C5,111.5
C3-C4-C15,112.0
C5-C4-C15,109.9
C4-C5-N6,109.4
C5-N6-C7,113.1
N6-C7-C8,113.5
N6-C7-C10,108.4
C8-C7-C10,109.2
C7-C8-N9,177.6
C7-C10-N11,111.7
C7-C10-C15,110.4
N11-C10-C15,110.2

**CNC[C@H]1CN[C@@H](C#N)[C@H](NC(C)=O)C1**

bond,length (Å)
C1-N2,1.456
N2-C3,1.454
C3-C4,1.521
C4-C5,1.529
C5-N6,1.461
N6-C7,1.454
C7-C8,1.473
C8#N9,1.156
C7-C10,1.546
C10-N11,1.451
N11-C12,1.363
C12-C13,1.508
C12=O14,1.218
C10-C15,1.523
C15-C4,1.529

angle,value (degrees)
C1-N2-C3,111.7
N2-C3-C4,112.2
C3-C4-C5,111.9
C3-C4-C15,110.0
C5-C4-C15,109.5
C4-C5-N6,114.5
C5-N6-C7,112.8
N6-C7-C8,109.3
N6-C7-C10,113.7
C8-C7-C10,108.8
C7-C8-N9,177.0
C7-C10-N11,109.2
C7-C10-C15,110.0
N11-C10-C15,110.0

**C=C[C@H](N)S/C=C\N**

bond,length (Å)
C1=C2,1.331
C2-C3,1.497
C3-N4,1.435
C3-S5,1.863
S5-C6,1.757
C6=C7,1.345
C7-N8,1.376

angle,value (degrees)
C1-C2-C3,124.4
C2-C3-N4,112.9
C2-C3-S5,105.7
N4-C3-S5,114.7
C3-S5-C6,99.6
S5-C6-C7,121.5
C6-C7-N8,125.1

**C=C(C)C[C@H]([SiH3])CO**

bond,length (Å)
C1=C2,1.337
C2-C3,1.500
C2-C4,1.507
C4-C5,1.541
C5-Si6,1.880
C5-C7,1.527
C7-O8,1.419

angle,value (degrees)
C1-C2-C3,122.1
C1-C2-C4,121.3
C3-C2-C4,116.6
C2-C4-C5,115.1
C4-C5-Si6,109.5
C4-C5-C7,112.7
Si6-C5-C7,110.5
C5-C7-O8,113.9

**O=[N+]([O-])c1ccc(C[C@H](Cl)C(F)F)cc1**

bond,length (Å)
O1=N2,1.222
N2-O3,1.222
N2-C4,1.468
C4:C5,1.386
C5:C6,1.387
C6:C7,1.396
C7-C8,1.503
C8-C9,1.523
C9-Cl10,1.782
C9-C11,1.516
C11-F12,1.352
C11-F13,1.360
C7:C14,1.394
C14:C15,1.389
C15:C4,1.385

angle,value (degrees)
O1-N2-O3,124.8
O1-N2-C4,117.6
O3-N2-C4,117.6
N2-C4-C5,118.8
N2-C4-C15,118.9
C5-C4-C15,122.3
C4-C5-C6,118.3
C5-C6-C7,121.0
C6-C7-C8,119.9
C6-C7-C14,119.1
C8-C7-C14,120.9
C7-C8-C9,112.0
C8-C9-Cl10,111.3
C8-C9-C11,112.4

**O=C(O)C[C@H]1CC[C@H](Br)C1**

bond,length (Å)
O1=C2,1.204
C2-O3,1.349
C2-C4,1.504
C4-C5,1.521
C5-C6,1.552
C6-C7,1.534
C7-C8,1.519
C8-Br9,1.968
C8-C10,1.518
C10-C5,1.539

angle,value (degrees)
O1-C2-O3,122.1
O1-C2-C4,126.8
O3-C2-C4,111.1
C2-C4-C5,115.0
C4-C5-C6,114.7
C4-C5-C10,113.8
C6-C5-C10,105.6
C5-C6-C7,105.8
C6-C7-C8,104.4
C7-C8-Br9,110.0
C7-C8-C10,103.5
Br9-C8-C10,109.8
C8-C10-C5,104.5